Acidities of CC1CCOCN1 (computed, isolated molecules, 298.15 K, machine-learned potential, ±0.4 kcal/mol)

| ion formed | atom | deprotonation enthalpy (kcal/mol) |
| --- | --- | --- |
| CC1CCOC[N-]1 | N | 382.6 |